Conformers of CC[C@@H]1C(=O)NC(=O)[C@@H]1P(C)C, computed (gas phase, atoms numbered as in the SMILES, hydrogens last, from a machine-learned potential, ±0.4 kJ/mol)

conformer  shape                                 ΔE (kJ/mol)
1          C1-C2-C3-C4 -168°; C7-C9-P10-C11 62°  0.0
2          C1-C2-C3-C4 -73°; C7-C9-P10-C11 -40°  4.0
3          C1-C2-C3-C4 53°; C7-C9-P10-C11 168°   8.6
4          C1-C2-C3-C4 -72°; C7-C9-P10-C11 66°   9.6
5          C1-C2-C3-C4 44°; C7-C9-P10-C11 66°    14.6